Calculated reaction enthalpies from bond strengths (isolated molecules, 298.15 K, bond dissociation enthalpies in kcal/mol, ±0.5 kcal/mol)

OCc1csc(F)n1 + chlorine (ClCl) -> OCc1nc(F)sc1Cl + hydrogen chloride (Cl): ΔH -24.1 kcal/mol
  broken: C-H in OCc1csc(F)n1 119.0, Cl-Cl in chlorine (ClCl) 57.8
  formed: C-Cl in OCc1nc(F)sc1Cl 97.9, H-Cl in hydrogen chloride (Cl) 103.0